# Enthalpies of homolysis (calculated, gas phase, 298.15 K, ±0.5 kcal/mol)

## CC(C)C1CCCCC1=O

{"bond": "C-C", "radicals_formed": "isopropyl radical, C[CH]C + O=C1[CH]CCCC1", "enthalpy_of_homolysis_kcal_per_mol": 78.1}
{"bond": "C-C", "radicals_formed": "methyl radical, [CH3] + C[CH]C1CCCCC1=O", "enthalpy_of_homolysis_kcal_per_mol": 87.3}
{"bond": "C-H", "radicals_formed": "CC(C)[C]1CCCCC1=O + hydrogen atom, [H]", "enthalpy_of_homolysis_kcal_per_mol": 88.1}
{"bond": "C-H", "radicals_formed": "CC(C)C1CCC[CH]C1=O + hydrogen atom, [H]", "enthalpy_of_homolysis_kcal_per_mol": 91.4}
{"bond": "C-H", "radicals_formed": "C[C](C)C1CCCCC1=O + hydrogen atom, [H]", "enthalpy_of_homolysis_kcal_per_mol": 96.2}
{"bond": "C-H", "radicals_formed": "CC(C)C1[CH]CCCC1=O + hydrogen atom, [H]", "enthalpy_of_homolysis_kcal_per_mol": 98.2}
{"bond": "C-H", "radicals_formed": "CC(C)C1CC[CH]CC1=O + hydrogen atom, [H]", "enthalpy_of_homolysis_kcal_per_mol": 98.6}
{"bond": "C-H", "radicals_formed": "CC(C)C1C[CH]CCC1=O + hydrogen atom, [H]", "enthalpy_of_homolysis_kcal_per_mol": 99.1}
{"bond": "C-H", "radicals_formed": "[CH2]C(C)C1CCCCC1=O + hydrogen atom, [H]", "enthalpy_of_homolysis_kcal_per_mol": 101.3}

## CC1CC(C=O)CCC1=O

{"bond": "C-C", "radicals_formed": "methyl radical, [CH3] + O=CC1C[CH]C(=O)CC1", "enthalpy_of_homolysis_kcal_per_mol": 82.1}
{"bond": "C-C", "radicals_formed": "CC1C[CH]CCC1=O + formyl radical, [CH]=O", "enthalpy_of_homolysis_kcal_per_mol": 82.4}
{"bond": "C-H", "radicals_formed": "CC1C[C](C=O)CCC1=O + hydrogen atom, [H]", "enthalpy_of_homolysis_kcal_per_mol": 87.5}
{"bond": "C-H", "radicals_formed": "C[C]1CC(C=O)CCC1=O + hydrogen atom, [H]", "enthalpy_of_homolysis_kcal_per_mol": 87.7}
{"bond": "C-H", "radicals_formed": "CC1CC([C]=O)CCC1=O + hydrogen atom, [H]", "enthalpy_of_homolysis_kcal_per_mol": 89.3}
{"bond": "C-H", "radicals_formed": "CC1CC(C=O)C[CH]C1=O + hydrogen atom, [H]", "enthalpy_of_homolysis_kcal_per_mol": 91.8}
{"bond": "C-H", "radicals_formed": "CC1CC(C=O)[CH]CC1=O + hydrogen atom, [H]", "enthalpy_of_homolysis_kcal_per_mol": 98.8}
{"bond": "C-H", "radicals_formed": "CC1[CH]C(C=O)CCC1=O + hydrogen atom, [H]", "enthalpy_of_homolysis_kcal_per_mol": 98.9}
{"bond": "C-H", "radicals_formed": "[CH2]C1CC(C=O)CCC1=O + hydrogen atom, [H]", "enthalpy_of_homolysis_kcal_per_mol": 102.2}

## CC1CC(CN)CCC1=O

{"bond": "C-C", "radicals_formed": "methyl radical, [CH3] + NCC1C[CH]C(=O)CC1", "enthalpy_of_homolysis_kcal_per_mol": 81.5}
{"bond": "C-C", "radicals_formed": "CC1C[CH]CCC1=O + [CH2]N", "enthalpy_of_homolysis_kcal_per_mol": 81.7}
{"bond": "C-N", "radicals_formed": "[CH2]C1CCC(=O)C(C)C1 + amino radical, [NH2]", "enthalpy_of_homolysis_kcal_per_mol": 86.0}
{"bond": "C-H", "radicals_formed": "C[C]1CC(CN)CCC1=O + hydrogen atom, [H]", "enthalpy_of_homolysis_kcal_per_mol": 87.5}
{"bond": "C-H", "radicals_formed": "CC1CC(CN)C[CH]C1=O + hydrogen atom, [H]", "enthalpy_of_homolysis_kcal_per_mol": 91.6}
{"bond": "C-H", "radicals_formed": "CC1CC([CH]N)CCC1=O + hydrogen atom, [H]", "enthalpy_of_homolysis_kcal_per_mol": 92.4}
{"bond": "C-H", "radicals_formed": "CC1C[C](CN)CCC1=O + hydrogen atom, [H]", "enthalpy_of_homolysis_kcal_per_mol": 97.8}
{"bond": "C-H", "radicals_formed": "CC1CC(CN)[CH]CC1=O + hydrogen atom, [H]", "enthalpy_of_homolysis_kcal_per_mol": 98.7}
{"bond": "C-H", "radicals_formed": "CC1[CH]C(CN)CCC1=O + hydrogen atom, [H]", "enthalpy_of_homolysis_kcal_per_mol": 98.9}
{"bond": "N-H", "radicals_formed": "CC1CC(C[NH])CCC1=O + hydrogen atom, [H]", "enthalpy_of_homolysis_kcal_per_mol": 99.2}
{"bond": "C-H", "radicals_formed": "[CH2]C1CC(CN)CCC1=O + hydrogen atom, [H]", "enthalpy_of_homolysis_kcal_per_mol": 102.3}

## CC1CC(CO)CCC1=O

{"bond": "C-C", "radicals_formed": "methyl radical, [CH3] + O=C1[CH]CC(CO)CC1", "enthalpy_of_homolysis_kcal_per_mol": 81.7}
{"bond": "C-C", "radicals_formed": "CC1C[CH]CCC1=O + [CH2]O", "enthalpy_of_homolysis_kcal_per_mol": 86.1}
{"bond": "C-H", "radicals_formed": "C[C]1CC(CO)CCC1=O + hydrogen atom, [H]", "enthalpy_of_homolysis_kcal_per_mol": 87.9}
{"bond": "C-H", "radicals_formed": "CC1CC(CO)C[CH]C1=O + hydrogen atom, [H]", "enthalpy_of_homolysis_kcal_per_mol": 91.8}
{"bond": "C-O", "radicals_formed": "[CH2]C1CCC(=O)C(C)C1 + hydroxyl radical, [OH]", "enthalpy_of_homolysis_kcal_per_mol": 94.6}
{"bond": "C-H", "radicals_formed": "CC1CC([CH]O)CCC1=O + hydrogen atom, [H]", "enthalpy_of_homolysis_kcal_per_mol": 95.3}
{"bond": "C-H", "radicals_formed": "CC1C[C](CO)CCC1=O + hydrogen atom, [H]", "enthalpy_of_homolysis_kcal_per_mol": 98.7}
{"bond": "C-H", "radicals_formed": "CC1[CH]C(CO)CCC1=O + hydrogen atom, [H]", "enthalpy_of_homolysis_kcal_per_mol": 99.0}
{"bond": "C-H", "radicals_formed": "CC1CC(CO)[CH]CC1=O + hydrogen atom, [H]", "enthalpy_of_homolysis_kcal_per_mol": 99.1}
{"bond": "C-H", "radicals_formed": "[CH2]C1CC(CO)CCC1=O + hydrogen atom, [H]", "enthalpy_of_homolysis_kcal_per_mol": 102.7}
{"bond": "O-H", "radicals_formed": "CC1CC(C[O])CCC1=O + hydrogen atom, [H]", "enthalpy_of_homolysis_kcal_per_mol": 104.9}

## CC1CC(Cc2ccccc2)CCC1=O

{"bond": "C-C", "radicals_formed": "CC1C[CH]CCC1=O + benzyl radical, [CH2]c1ccccc1", "enthalpy_of_homolysis_kcal_per_mol": 77.6}
{"bond": "C-C", "radicals_formed": "methyl radical, [CH3] + O=C1[CH]CC(Cc2ccccc2)CC1", "enthalpy_of_homolysis_kcal_per_mol": 81.6}
{"bond": "C-H", "radicals_formed": "C[C]1CC(Cc2ccccc2)CCC1=O + hydrogen atom, [H]", "enthalpy_of_homolysis_kcal_per_mol": 87.7}
{"bond": "C-H", "radicals_formed": "CC1CC([CH]c2ccccc2)CCC1=O + hydrogen atom, [H]", "enthalpy_of_homolysis_kcal_per_mol": 88.6}
{"bond": "C-H", "radicals_formed": "CC1CC(Cc2ccccc2)C[CH]C1=O + hydrogen atom, [H]", "enthalpy_of_homolysis_kcal_per_mol": 91.9}
{"bond": "C-H", "radicals_formed": "CC1C[C](Cc2ccccc2)CCC1=O + hydrogen atom, [H]", "enthalpy_of_homolysis_kcal_per_mol": 97.8}
{"bond": "C-H", "radicals_formed": "CC1CC(Cc2ccccc2)[CH]CC1=O + hydrogen atom, [H]", "enthalpy_of_homolysis_kcal_per_mol": 98.9}
{"bond": "C-H", "radicals_formed": "CC1[CH]C(Cc2ccccc2)CCC1=O + hydrogen atom, [H]", "enthalpy_of_homolysis_kcal_per_mol": 99.1}
{"bond": "C-H", "radicals_formed": "[CH2]C1CC(Cc2ccccc2)CCC1=O + hydrogen atom, [H]", "enthalpy_of_homolysis_kcal_per_mol": 102.0}
{"bond": "C-C", "radicals_formed": "[CH2]C1CCC(=O)C(C)C1 + phenyl radical, [c]1ccccc1", "enthalpy_of_homolysis_kcal_per_mol": 103.8}
{"bond": "C-H", "radicals_formed": "CC1CC(Cc2[c]cccc2)CCC1=O + hydrogen atom, [H]", "enthalpy_of_homolysis_kcal_per_mol": 112.3}
{"bond": "C-H", "radicals_formed": "CC1CC(Cc2c[c]ccc2)CCC1=O + hydrogen atom, [H]", "enthalpy_of_homolysis_kcal_per_mol": 112.5}
{"bond": "C-H", "radicals_formed": "CC1CC(Cc2cc[c]cc2)CCC1=O + hydrogen atom, [H]", "enthalpy_of_homolysis_kcal_per_mol": 112.9}

## CC1CC(Cl)CCC1=O

{"bond": "C-C", "radicals_formed": "methyl radical, [CH3] + O=C1[CH]CC(Cl)CC1", "enthalpy_of_homolysis_kcal_per_mol": 82.5}
{"bond": "C-Cl", "radicals_formed": "CC1C[CH]CCC1=O + chlorine atom, [Cl]", "enthalpy_of_homolysis_kcal_per_mol": 85.8}
{"bond": "C-H", "radicals_formed": "C[C]1CC(Cl)CCC1=O + hydrogen atom, [H]", "enthalpy_of_homolysis_kcal_per_mol": 88.4}
{"bond": "C-H", "radicals_formed": "CC1CC(Cl)C[CH]C1=O + hydrogen atom, [H]", "enthalpy_of_homolysis_kcal_per_mol": 92.8}
{"bond": "C-H", "radicals_formed": "CC1C[C](Cl)CCC1=O + hydrogen atom, [H]", "enthalpy_of_homolysis_kcal_per_mol": 97.3}
{"bond": "C-H", "radicals_formed": "CC1CC(Cl)[CH]CC1=O + hydrogen atom, [H]", "enthalpy_of_homolysis_kcal_per_mol": 97.8}
{"bond": "C-H", "radicals_formed": "CC1[CH]C(Cl)CCC1=O + hydrogen atom, [H]", "enthalpy_of_homolysis_kcal_per_mol": 98.1}
{"bond": "C-H", "radicals_formed": "[CH2]C1CC(Cl)CCC1=O + hydrogen atom, [H]", "enthalpy_of_homolysis_kcal_per_mol": 102.1}